Computed proton affinities (isolated molecules, 298.15 K, machine-learned potential, ±0.6 kcal/mol):

CSCC(=O)c1cccc(OC(C)=O)c1:

ion formed	atom	proton affinity (kcal/mol)
CSCC(=[OH+])c1cccc(OC(C)=O)c1	O	212.4
C[SH+]CC(=O)c1cccc(OC(C)=O)c1	S	207.3
CSCC(=O)c1cccc(OC(C)=[OH+])c1	O	199.6
CSCC(=O)c1cccc([OH+]C(C)=O)c1	O	181.0

CSC1CC(S)CO1:

ion formed	atom	proton affinity (kcal/mol)
C[SH+]C1CC(S)CO1	S	205.8
CSC1CC(S)C[OH+]1	O	195.5
CSC1CC([SH2+])CO1	S	191.6

Nc1cc(O)no1:

ion formed	atom	proton affinity (kcal/mol)
Nc1cc(O)[nH+]o1	N	215.0
Nc1cc([OH2+])no1	O	168.2

CC(=O)COC(=O)NCOC(C)=O:

ion formed	atom	proton affinity (kcal/mol)
CC(=O)COC(=[OH+])NCOC(C)=O	O	217.4
CC(=O)OCNC(=O)OCC(C)=[OH+]	O	211.6
CC(=O)COC(=O)NC[OH+]C(C)=O	O	200.2

NCc1cccc2ccc([N+](=O)[O-])cc12:

ion formed	atom	proton affinity (kcal/mol)
[NH3+]Cc1cccc2ccc([N+](=O)[O-])cc12	N	217.0

CC12CCOCCC1C2:

ion formed	atom	proton affinity (kcal/mol)
CC12CC[OH+]CCC1C2	O	200.2

C#Cc1cc(-c2ccc(OC)cc2)on1:

ion formed	atom	proton affinity (kcal/mol)
C#Cc1cc(-c2ccc(OC)cc2)o[nH+]1	N	215.7
C#Cc1cc(-c2ccc([OH+]C)cc2)on1	O	183.2

NC(=O)CC(=O)c1cccc([N+](=O)[O-])c1:

ion formed	atom	proton affinity (kcal/mol)
NC(=[OH+])CC(=O)c1cccc([N+](=O)[O-])c1	O	213.3